Calculated geometry and vibrations (isolated molecules, Å, at the energy minimum)

CC/C(=C/c1ccc(OC)cc1)C1CC1, C14H18O

Frequencies (harmonic, cm-1): 32, 47, 68, 84, 93, 114, 165, 198, 221, 236, 259, 275, 284, 319, 376, 417, 425, 464, 518, 538, 595, 620, 648, 718, 748, 773, 797, 803, 822, 834, 843, 862, 893, 922, 943, 954, 979, 993, 1030, 1056, 1080, 1084, 1085, 1089, 1118, 1128, 1135, 1183, 1189, 1196, 1203, 1213, 1227, 1249, 1284, 1291, 1329, 1335, 1344, 1369, 1408, 1433, 1450, 1471, 1479, 1487, 1506, 1506, 1513, 1514, 1518, 1552, 1620, 1659, 1694, 3020, 3027, 3037, 3076, 3088, 3115, 3116, 3128, 3132, 3140, 3148, 3157, 3172, 3195, 3211, 3218, 3227, 3242
Zero-point energy: 179.2 kcal/mol
Entropy at 298.15 K (vibrations below 60 cm^-1 counted as 60): 511.5 J/(mol K)
Rotational constants (GHz): 1.488, 0.271, 0.251

33
CC/C(=C/c1ccc(OC)cc1)C1CC1
H -3.78 -1.55 0.13
H 3.11 0.33 2.56
H 4.20 -0.64 -0.60
H 3.37 -1.36 0.84
H -4.56 -2.62 -1.73
H 3.66 2.72 2.89
C 2.26 0.32 -0.08
H 0.10 1.11 -1.37
C -0.74 0.51 -1.04
C 1.51 0.62 1.17
H 2.07 -0.90 -1.93
H -1.65 0.47 -2.99
C 2.35 1.08 2.33
C 3.28 -0.79 -0.07
O -3.72 -0.89 -2.52
C -1.71 0.16 -1.95
H -0.23 0.66 2.31
C -2.82 -0.60 -1.55
C -4.85 -1.65 -2.13
H 2.33 3.19 1.83
H 3.72 2.32 1.18
H 1.26 -1.61 -0.47
C -1.95 -0.60 0.69
H -5.45 -1.78 -3.02
C -2.94 -0.98 -0.21
C 2.01 -0.94 -0.85
H 1.72 1.19 3.22
H -2.05 -0.90 1.73
C -0.82 0.13 0.30
H -5.44 -1.11 -1.38
C 0.18 0.49 1.32
H 2.54 1.19 -0.67
C 3.06 2.41 2.04

CC/C=C(/C(=O)O)C1CC1, C8H12O2

Frequencies (harmonic, cm-1): 50, 61, 89, 119, 170, 194, 219, 270, 349, 367, 436, 477, 542, 608, 651, 713, 766, 797, 814, 832, 911, 923, 931, 954, 1032, 1060, 1066, 1084, 1100, 1127, 1134, 1156, 1203, 1222, 1236, 1293, 1336, 1365, 1385, 1414, 1450, 1473, 1497, 1506, 1513, 1517, 1694, 1787, 3037, 3040, 3106, 3122, 3127, 3145, 3152, 3158, 3171, 3232, 3247, 3782
Zero-point energy: 117.5 kcal/mol
Entropy at 298.15 K (vibrations below 60 cm^-1 counted as 60): 427.6 J/(mol K)
Rotational constants (GHz): 1.632, 1.061, 0.700

22
CC/C=C(/C(=O)O)C1CC1
H -2.38 -1.19 -0.46
H 0.30 -1.80 1.22
H -1.47 -0.48 2.37
C 0.01 -0.80 0.92
O 3.22 0.05 -0.35
H -1.20 0.83 -1.31
H 1.07 2.10 0.38
C 0.85 1.56 -1.73
H -2.26 -2.33 0.88
O 2.43 -1.91 0.38
C 2.29 -0.60 0.06
H 3.36 -2.11 0.23
H 1.07 0.71 -2.36
H -0.97 2.60 -0.97
H 1.33 2.48 -2.04
C -1.37 -0.39 1.29
C -2.42 -1.28 0.63
C 0.70 1.31 -0.26
H -3.43 -1.00 0.95
C -0.51 1.64 -1.10
C 0.92 -0.07 0.26
H -1.54 0.66 1.04

CC/C=C(/C(F)F)C1CC1, C8H12F2

Frequencies (harmonic, cm-1): 44, 54, 88, 123, 173, 192, 208, 270, 323, 342, 365, 479, 569, 627, 689, 740, 797, 815, 837, 903, 917, 947, 961, 1050, 1060, 1074, 1081, 1088, 1098, 1131, 1133, 1168, 1207, 1223, 1251, 1299, 1338, 1362, 1374, 1414, 1418, 1452, 1476, 1497, 1506, 1513, 1518, 1720, 3038, 3040, 3098, 3104, 3118, 3122, 3131, 3146, 3154, 3161, 3234, 3255
Zero-point energy: 116.5 kcal/mol
Entropy at 298.15 K (vibrations below 60 cm^-1 counted as 60): 429.4 J/(mol K)
Rotational constants (GHz): 1.736, 0.906, 0.716

22
CC/C=C(/C(F)F)C1CC1
H -2.08 1.43 -0.98
C 0.27 -0.57 0.77
H -1.93 -1.60 -1.35
H -2.90 0.51 -2.24
C -2.51 0.46 -1.22
H -1.73 -1.03 1.07
C 1.45 -0.21 -0.07
C -1.47 -0.65 -1.07
F 0.92 0.33 2.86
H 0.48 1.52 -1.07
H -0.34 -1.20 2.75
C 1.39 0.94 -1.04
H 3.30 1.00 0.11
H 1.87 1.69 0.99
C -0.98 -0.76 0.33
H -3.35 0.30 -0.54
F 1.56 -1.69 2.38
C 2.23 1.05 0.20
H 2.05 -1.06 -0.38
H 1.89 0.83 -1.99
C 0.53 -0.81 2.22
H -0.64 -0.48 -1.75

CC/C=C(\C(F)F)C1CC1, C8H12F2

Frequencies (harmonic, cm-1): 29, 38, 64, 114, 172, 190, 202, 254, 312, 342, 453, 493, 533, 650, 654, 734, 793, 811, 840, 897, 913, 948, 965, 1043, 1055, 1074, 1081, 1084, 1097, 1137, 1144, 1165, 1204, 1218, 1254, 1299, 1335, 1365, 1379, 1415, 1417, 1443, 1474, 1502, 1506, 1517, 1519, 1727, 3039, 3045, 3094, 3119, 3123, 3137, 3145, 3151, 3155, 3167, 3236, 3250
Zero-point energy: 116.5 kcal/mol
Entropy at 298.15 K (vibrations below 60 cm^-1 counted as 60): 432.9 J/(mol K)
Rotational constants (GHz): 1.515, 0.964, 0.703

22
CC/C=C(\C(F)F)C1CC1
H 1.70 -1.92 -0.66
F -0.53 1.07 2.51
H -0.52 2.91 -1.24
F -1.70 -0.71 2.03
C -0.76 2.25 -2.07
H -2.11 0.99 -0.94
H 1.45 -2.60 2.35
H 0.73 -0.12 -1.41
C -1.21 0.88 -1.55
C 1.13 -0.76 1.14
H 0.14 -2.74 1.10
C 1.03 -2.24 1.43
C 1.97 -1.73 0.37
C -0.11 0.19 -0.80
H 0.13 2.15 -2.68
C -1.09 0.37 1.47
H -1.86 1.00 1.04
H -1.54 2.71 -2.67
C -0.02 -0.06 0.52
H -1.49 0.25 -2.40
H 3.03 -1.74 0.57
H 1.64 -0.18 1.90

CC/C=C(\C)C1CC1, C8H14

Frequencies (harmonic, cm-1): 35, 73, 103, 141, 185, 233, 276, 326, 414, 435, 510, 554, 726, 791, 810, 830, 872, 896, 934, 952, 1012, 1048, 1050, 1059, 1081, 1089, 1100, 1136, 1165, 1204, 1212, 1246, 1294, 1337, 1379, 1411, 1411, 1429, 1470, 1488, 1491, 1503, 1505, 1515, 1515, 1728, 3030, 3034, 3036, 3084, 3092, 3114, 3118, 3132, 3138, 3141, 3146, 3152, 3229, 3243
Zero-point energy: 125.3 kcal/mol
Entropy at 298.15 K (vibrations below 60 cm^-1 counted as 60): 400.9 J/(mol K)
Rotational constants (GHz): 3.348, 1.157, 0.983

22
CC/C=C(\C)C1CC1
C -0.26 0.61 -0.33
H -0.91 1.96 1.19
H -2.35 -1.04 0.21
H 2.97 1.07 -1.61
C 2.31 0.74 -0.82
H -1.82 -2.15 -1.03
H 2.46 2.69 0.25
C -0.36 -0.71 -0.53
C -1.06 -2.62 0.92
C 2.01 1.71 0.29
C -1.31 1.47 0.30
H -0.20 -3.20 0.59
H -2.20 0.92 0.59
H 1.87 1.30 1.27
H 0.76 2.16 -1.46
C -1.49 -1.61 -0.14
H -0.78 -2.11 1.84
C 0.96 1.37 -0.74
H -1.61 2.26 -0.38
H 0.48 -1.20 -1.00
H -1.87 -3.32 1.15
H 2.41 -0.30 -0.55

CC/C=C(/N)C1CC1, C7H13N

Frequencies (harmonic, cm-1): 46, 99, 143, 171, 237, 248, 314, 360, 394, 446, 563, 583, 708, 731, 794, 813, 830, 849, 919, 944, 962, 1042, 1056, 1088, 1094, 1118, 1128, 1135, 1180, 1208, 1224, 1253, 1306, 1335, 1377, 1411, 1457, 1471, 1494, 1505, 1513, 1516, 1643, 1726, 3014, 3033, 3095, 3109, 3114, 3121, 3140, 3149, 3154, 3230, 3245, 3538, 3643
Zero-point energy: 118.7 kcal/mol
Entropy at 298.15 K (vibrations below 60 cm^-1 counted as 60): 389.9 J/(mol K)
Rotational constants (GHz): 3.098, 1.342, 1.012

21
CC/C=C(/N)C1CC1
C -1.38 0.75 0.77
H -1.80 -1.31 0.13
H 2.30 1.69 0.48
H 1.17 -2.43 -1.23
C -1.02 -0.56 0.12
H -0.47 -2.70 -1.14
C 1.88 0.70 0.59
C -2.69 1.30 0.22
H -0.58 1.47 0.61
H 1.40 0.58 -1.56
C 0.11 -0.85 -0.54
N 0.25 -2.02 -1.31
H -2.62 1.49 -0.85
H 3.52 -0.26 -0.58
H -2.96 2.24 0.71
H 2.58 -1.40 0.49
H -3.51 0.60 0.38
C 2.60 -0.46 -0.04
H 1.39 0.51 1.53
H -1.47 0.62 1.85
C 1.30 0.04 -0.62